**Geometry (computed, isolated molecules, Å, at the energy minimum)**

27
C5H12N2O5S3
N -1.5017 -0.3624 -2.5506
O 0.5031 -1.7119 2.4555
O -1.4737 1.9445 -1.4942
H 0.3362 2.9852 -0.2695
H -2.5384 0.4309 1.6691
H -2.3566 -0.4533 -2.0223
N -1.4061 -0.6387 0.2784
O 1.5012 1.3192 -0.6814
C 0.9926 2.2755 0.2275
C -0.0766 -0.0950 0.4207
S 0.0440 1.3573 1.4913
H -1.3142 -1.5899 -0.0664
S -0.6556 0.9713 -2.1432
O 0.1141 1.3140 -3.2947
H -3.1992 -1.1275 1.1894
C -2.2839 -0.6032 1.4539
C 2.6282 -0.8587 1.2178
H 1.8396 2.7714 0.6907
H 2.6642 -0.0304 1.9179
H -1.8507 -1.0680 2.3392
H 2.9723 -0.5641 0.2316
H -1.6004 -0.4318 -3.5534
O 0.9156 -2.5048 0.1411
S 0.9686 -1.4534 1.1241
H 1.0334 -0.5010 -1.4349
H 3.1991 -1.7066 1.5912
C 0.5449 0.3313 -0.9289

Structure: CN[C@]1(S(C)(=O)=O)SCO[C@@H]1S(N)(=O)=O

23
C10H11NO
H 1.2838 -2.9274 0.2535
C 0.7007 2.5351 -0.4515
C -0.7524 1.7616 -2.0192
H 1.2763 3.3694 -0.0718
H -2.7374 -0.0402 2.8041
C 0.0577 -1.1233 0.2924
C 0.0047 0.2518 -0.3215
C -2.0066 -0.2921 2.0526
N -0.0345 2.7798 -1.5401
C 0.7571 1.3027 0.1872
H 1.9118 -0.6857 -1.7500
C -0.7677 0.4937 -1.4506
C 1.9919 -1.6358 -1.2408
O 0.2579 -1.0763 1.7027
H -0.8930 -1.6336 0.0985
H -1.3472 1.9708 -2.8990
C 1.1770 -1.9714 -0.2445
H 1.3682 1.1652 1.0673
H -2.2871 -0.1877 1.0170
C -0.8031 -0.6941 2.4603
H -0.5474 -0.7582 3.5079
H 2.7647 -2.3149 -1.5697
H -1.3755 -0.2895 -1.8848

Structure: C=CO[C@H](C=C)c1ccncc1

34
C17H11N3O3
C -0.9787 0.3352 -0.8168
C 0.5177 3.4287 4.8267
H 3.2522 -3.2763 0.9307
H 2.7161 -4.5539 -1.1346
C -0.0325 -0.1345 0.0385
C 1.1860 -3.2008 -1.7463
H -0.9820 4.6014 2.1798
H -0.3979 -3.0596 -3.8942
C 0.4532 -2.0298 -1.4675
C -0.1170 1.7437 1.6402
N 0.2407 0.4872 1.2669
O 0.3205 1.9350 2.9204
C -0.5605 -1.5264 -2.3719
C 2.4668 -2.9388 0.2702
H 2.0419 -1.2513 1.4620
C 0.7353 -1.3231 -0.2739
C 2.1686 -3.6538 -0.8955
C 0.0932 3.1508 3.5053
C -2.2234 0.1247 -2.9390
C -0.8995 -2.1508 -3.5901
N -1.8142 -1.7072 -4.4331
C -0.5044 4.2957 3.0881
H -1.5359 1.2262 -0.5781
H -2.7730 1.0284 -2.7143
C -2.4662 -0.5736 -4.0967
N 0.2011 4.6456 5.1788
C 1.7626 -1.7945 0.5704
H -3.2104 -0.2318 -4.8030
O -0.7034 2.5697 0.9947
O -0.4449 5.1984 4.0852
H 1.0371 2.7850 5.5158
H 0.7203 -0.0444 1.9692
C -1.2493 -0.3473 -2.0407
H 0.9800 -3.7579 -2.6470

Structure: O=C(Nc1cc2ccncc2c2ccccc12)Oc1cnoc1

27
C9H11ClN2O3S
C 1.0113 -0.4894 -1.1211
C 1.4156 0.2277 1.5221
H 1.5686 0.5105 2.5490
O -0.2628 -0.0946 -3.3313
H 3.1689 -0.9849 1.4145
H -1.9665 3.1499 3.9613
C -1.7870 3.0986 2.8929
H -0.7353 0.7368 -1.0628
H -2.6945 2.7839 2.3809
H -1.5170 4.0934 2.5397
C -1.3735 -2.6064 -2.3671
C 2.1261 -0.9853 -0.4528
C 0.3099 0.7257 0.8292
C 0.1106 0.3612 -0.5028
H -1.9391 -1.7677 -2.7538
H -1.7540 -3.5439 -2.7538
N -0.0099 -2.4556 -2.7267
O 1.9734 -1.2157 -3.4014
O 0.2376 1.9667 3.4725
H 0.6222 -3.2023 -2.4796
H 2.8318 -1.6211 -0.9663
H -1.4107 1.8296 0.8040
Cl -1.6788 -2.6668 -0.5809
N -0.6405 1.5833 1.4004
C 2.3102 -0.6170 0.8717
C -0.6298 2.1617 2.6463
S 0.7132 -0.9784 -2.7841

Structure: CC(=O)Nc1cccc(S(=O)(=O)NCCl)c1